**Calculated enthalpies of homolysis (isolated molecules, 298.15 K, from a machine-learned potential, ±2 kJ/mol)**

COCC=COCC=O

bond	radicals formed	enthalpy of homolysis (kJ/mol)
C-O	methyl radical, [CH3] + [O]CC=COCC=O	352.2
C-O	methoxy radical, C[O] + [CH2]C=COCC=O	294.8
C-C	[CH2]OC + [CH]=COCC=O	410.8
C-O	[CH]=CCOC + [O]CC=O	421.6
C-O	COCC=C[O] + [CH2]C=O	229.1
C-C	[CH2]OC=CCOC + formyl radical, [CH]=O	334.0
C-H	[CH2]OCC=COCC=O + hydrogen atom, [H]	403.0
C-H	CO[CH]C=COCC=O + hydrogen atom, [H]	344.0
C-H	COC[C]=COCC=O + hydrogen atom, [H]	463.6
C-H	COCC=[C]OCC=O + hydrogen atom, [H]	462.3
C-H	COCC=CO[CH]C=O + hydrogen atom, [H]	355.9
C-H	COCC=COC[C]=O + hydrogen atom, [H]	374.0

Cn1nnc(CN)n1

bond	radicals formed	enthalpy of homolysis (kJ/mol)
C-N	methyl radical, [CH3] + NCC1=N[N]N=N1	407.6
C-C	Cn1n[c]nn1 + [CH2]N	442.8
C-N	[CH2]c1nnn(C)n1 + amino radical, [NH2]	319.7
C-H	[CH2]n1nnc(CN)n1 + hydrogen atom, [H]	402.5
C-H	Cn1nnc([CH]N)n1 + hydrogen atom, [H]	340.2
N-H	Cn1nnc(C[NH])n1 + hydrogen atom, [H]	421.3

O=Cc1cnc(C=O)nc1

bond	radicals formed	enthalpy of homolysis (kJ/mol)
C-C	formyl radical, [CH]=O + O=Cc1nc[c]cn1	409.1
C-C	O=Cc1cn[c]nc1 + formyl radical, [CH]=O	380.4
C-H	O=[C]c1cnc(C=O)nc1 + hydrogen atom, [H]	382.1
C-H	O=Cc1[c]nc(C=O)nc1 + hydrogen atom, [H]	446.8
C-H	O=[C]c1ncc(C=O)cn1 + hydrogen atom, [H]	379.5

CC(=O)C1COC(C(N)=O)C1

bond	radicals formed	enthalpy of homolysis (kJ/mol)
C-C	methyl radical, [CH3] + NC(=O)C1CC([C]=O)CO1	361.2
C-C	acetyl radical, C[C]=O + NC(=O)C1C[CH]CO1	344.2
C-C	CC(=O)C1C[CH]OC1 + N[C]=O	358.3
C-N	CC(=O)C1COC([C]=O)C1 + amino radical, [NH2]	430.7
C-H	[CH2]C(=O)C1COC(C(N)=O)C1 + hydrogen atom, [H]	404.7
C-H	CC(=O)[C]1COC(C(N)=O)C1 + hydrogen atom, [H]	374.7
C-H	CC(=O)C1[CH]OC(C(N)=O)C1 + hydrogen atom, [H]	398.6
C-H	CC(=O)C1CO[C](C(N)=O)C1 + hydrogen atom, [H]	365.0
N-H	CC(=O)C1COC(C([NH])=O)C1 + hydrogen atom, [H]	482.9
C-H	CC(=O)C1[CH]C(C(N)=O)OC1 + hydrogen atom, [H]	412.3

CN(C)c1ccc2cc(F)oc2c1

bond	radicals formed	enthalpy of homolysis (kJ/mol)
C-N	methyl radical, [CH3] + C[N]c1ccc2cc(F)oc2c1	282.4
C-N	C[N]C + Fc1cc2cc[c]cc2o1	393.7
C-F	CN(C)c1ccc2c[c]oc2c1 + fluorine atom, [F]	549.0
C-H	[CH2]N(C)c1ccc2cc(F)oc2c1 + hydrogen atom, [H]	376.9
C-H	CN(C)c1[c]cc2cc(F)oc2c1 + hydrogen atom, [H]	466.8
C-H	CN(C)c1c[c]c2cc(F)oc2c1 + hydrogen atom, [H]	473.8
C-H	CN(C)c1ccc2[c]c(F)oc2c1 + hydrogen atom, [H]	509.8
C-H	CN(C)c1[c]c2oc(F)cc2cc1 + hydrogen atom, [H]	477.7

O=C1OC([N+](=O)[O-])CC1F

bond	radicals formed	enthalpy of homolysis (kJ/mol)
C-F	O=C1[CH]CC([N+](=O)[O-])O1 + fluorine atom, [F]	430.5
C-H	O=C1O[C]([N+](=O)[O-])CC1F + hydrogen atom, [H]	409.1
C-H	O=C1OC([N+](=O)[O-])[CH]C1F + hydrogen atom, [H]	426.5
C-H	O=C1OC([N+](=O)[O-])C[C]1F + hydrogen atom, [H]	395.5
C-N	O=C1O[CH]CC1F + O=[N+][O-]	242.5

CC(=O)OC1CC(O)OC1=O

bond	radicals formed	enthalpy of homolysis (kJ/mol)
C-C	methyl radical, [CH3] + O=[C]OC1CC(O)OC1=O	406.6
C-O	acetyl radical, C[C]=O + [O]C1CC(O)OC1=O	418.5
C-O	CC([O])=O + O=C1[CH]CC(O)O1	342.0
C-O	CC(=O)OC1C[CH]OC1=O + hydroxyl radical, [OH]	426.1
C-H	[CH2]C(=O)OC1CC(O)OC1=O + hydrogen atom, [H]	416.6
C-H	CC(=O)O[C]1CC(O)OC1=O + hydrogen atom, [H]	392.1
C-H	CC(=O)OC1[CH]C(O)OC1=O + hydrogen atom, [H]	414.4
C-H	CC(=O)OC1C[C](O)OC1=O + hydrogen atom, [H]	413.3
O-H	CC(=O)OC1CC([O])OC1=O + hydrogen atom, [H]	452.5

C=CCC(=O)N(C)CF

bond	radicals formed	enthalpy of homolysis (kJ/mol)
C-C	vinyl radical, [CH]=C + [CH2]C(=O)N(C)CF	404.1
C-C	allyl radical, [CH2]C=C + CN([C]=O)CF	296.7
C-N	C=CC[C]=O + C[N]CF	383.3
C-N	C=CCC(=O)[N]CF + methyl radical, [CH3]	384.1
C-N	C=CCC(=O)[N]C + [CH2]F	401.8
C-F	[CH2]N(C)C(=O)CC=C + fluorine atom, [F]	453.5
C-H	[CH]=CCC(=O)N(C)CF + hydrogen atom, [H]	465.1
C-H	C=[C]CC(=O)N(C)CF + hydrogen atom, [H]	450.3
C-H	C=C[CH]C(=O)N(C)CF + hydrogen atom, [H]	344.1
C-H	[CH2]N(CF)C(=O)CC=C + hydrogen atom, [H]	397.7
C-H	C=CCC(=O)N(C)[CH]F + hydrogen atom, [H]	411.0